Calculated conformers (isolated molecules, atoms numbered as in the SMILES, hydrogens last, ±0.4 kJ/mol)

C[C@@H]1CCC[C@@H](C(F)(F)F)C[C@H]1N(C)c1ncno1:

conformer: shape | relative energy (kJ/mol)
1: C5-C6-C7-F8 68°; C11-C12-N13-C14 72°; C12-N13-C15-N16 8° | 0.0
2: C5-C6-C7-F8 66°; C11-C12-N13-C14 53°; C12-N13-C15-N16 -12° | 0.5
3: C5-C6-C7-F8 -173°; C11-C12-N13-C14 -98°; C12-N13-C15-N16 11° | 2.0
4: C5-C6-C7-F8 -52°; C11-C12-N13-C14 55°; C12-N13-C15-N16 167° | 2.3
5: C5-C6-C7-F8 -61°; C11-C12-N13-C14 60°; C12-N13-C15-N16 -4° | 2.5

C[C@@H]1CCC[C@H](C(F)(F)F)C[C@H]1N(C)c1ncno1:

1: C5-C6-C7-F8 57°; C11-C12-N13-C14 61°; C12-N13-C15-N16 -13° | 0.0
2: C5-C6-C7-F8 177°; C11-C12-N13-C14 60°; C12-N13-C15-N16 165° | 1.3
3: C5-C6-C7-F8 -62°; C11-C12-N13-C14 -91°; C12-N13-C15-N16 13° | 2.1
4: C5-C6-C7-F8 -58°; C11-C12-N13-C14 61°; C12-N13-C15-N16 -5° | 2.5
5: C5-C6-C7-F8 -59°; C11-C12-N13-C14 61°; C12-N13-C15-N16 -9° | 2.8

C[C@@H]1CCC[C@@H](C(N)=O)[C@@H](CO)CC1:

1: C5-C6-C7-N8 34°; C6-C7-N8-H26 -11°; C6-C10-C11-O12 -53°; C10-C11-O12-H31 79°; hydrogen bond O12-H···O9 1.96 Å | 0.0
2: C5-C6-C7-N8 -138°; C6-C7-N8-H26 -21°; C6-C10-C11-O12 -53°; C10-C11-O12-H31 -165°; hydrogen bond N8-H···O12 2.25 Å | 1.7
3: C5-C6-C7-N8 -177°; C6-C7-N8-H26 1°; C6-C10-C11-O12 66°; C10-C11-O12-H31 -176°; hydrogen bond N8-H···O12 1.92 Å | 5.6
4: C5-C6-C7-N8 27°; C6-C7-N8-H26 -3°; C6-C10-C11-O12 78°; C10-C11-O12-H31 -82°; hydrogen bond O12-H···O9 1.96 Å | 10.0
5: C5-C6-C7-N8 -91°; C6-C7-N8-H26 176°; C6-C10-C11-O12 91°; C10-C11-O12-H31 -47°; hydrogen bond O12-H···O9 1.88 Å | 10.5

C[C@@H]1CCC[C@H](C(N)=O)[C@@H](CO)CC1:

1: C5-C6-C7-N8 140°; C6-C7-N8-H26 170°; C6-C10-C11-O12 43°; C10-C11-O12-H31 65°; hydrogen bond N8-H···O12 2.25 Å | 0.0
2: C5-C6-C7-N8 102°; C6-C7-N8-H26 14°; C6-C10-C11-O12 55°; C10-C11-O12-H31 -178° | 2.4
3: C5-C6-C7-N8 90°; C6-C7-N8-H26 174°; C6-C10-C11-O12 -48°; C10-C11-O12-H31 -51° | 5.6
4: C5-C6-C7-N8 -33°; C6-C7-N8-H26 11°; C6-C10-C11-O12 64°; C10-C11-O12-H31 -75°; hydrogen bond O12-H···O9 1.95 Å | 6.1
5: C5-C6-C7-N8 132°; C6-C7-N8-H26 21°; C6-C10-C11-O12 54°; C10-C11-O12-H31 67° | 7.6

C[C@@H]1CCC[C@@](C)([C@@H](C)N(C)C(=O)n2ncc(N)n2)C1:

1: C5-C6-C8-C9 -170°; C6-C8-N10-C11 -67°; C8-N10-C12-O13 10°; N10-C12-N14-N15 43°; C16-C17-N18-H42 -43°; C1 on C2 equatorial; C7 on C6 equatorial; C8 on C6 axial | 0.0
2: C5-C6-C8-C9 167°; C6-C8-N10-C11 -87°; C8-N10-C12-O13 9°; N10-C12-N14-N15 -148°; C16-C17-N18-H42 38°; C1 on C2 equatorial; C7 on C6 equatorial; C8 on C6 axial | 1.9
3: C5-C6-C8-C9 171°; C6-C8-N10-C11 107°; C8-N10-C12-O13 -13°; N10-C12-N14-N15 149°; C16-C17-N18-H42 -38°; C1 on C2 equatorial; C7 on C6 equatorial; C8 on C6 axial | 10.6
4: C5-C6-C8-C9 -66°; C6-C8-N10-C11 109°; C8-N10-C12-O13 -7°; N10-C12-N14-N15 -42°; C16-C17-N18-H42 -165°; C1 on C2 equatorial; C7 on C6 equatorial; C8 on C6 axial | 20.2
5: C5-C6-C8-C9 -66°; C6-C8-N10-C11 109°; C8-N10-C12-O13 -7°; N10-C12-N14-N15 151°; C16-C17-N18-H42 37°; C1 on C2 equatorial; C7 on C6 equatorial; C8 on C6 axial | 20.6

C[C@@H]1CCC[C@@](C)([C@H](C)N(C)C(=O)n2ncc(N)n2)C1:

1: C5-C6-C8-C9 -67°; C6-C8-N10-C11 65°; C8-N10-C12-O13 157°; N10-C12-N14-N15 -46°; C16-C17-N18-H42 -38°; C1 on C2 axial; C7 on C6 axial; C8 on C6 equatorial | 0.0
2: C5-C6-C8-C9 -58°; C6-C8-N10-C11 82°; C8-N10-C12-O13 -9°; N10-C12-N14-N15 145°; C16-C17-N18-H42 37°; C1 on C2 axial; C7 on C6 axial; C8 on C6 equatorial | 2.0
3: C5-C6-C8-C9 -65°; C6-C8-N10-C11 65°; C8-N10-C12-O13 157°; N10-C12-N14-N15 146°; C16-C17-N18-H42 -165°; C1 on C2 axial; C7 on C6 axial; C8 on C6 equatorial | 2.0
4: C5-C6-C8-C9 -56°; C6-C8-N10-C11 82°; C8-N10-C12-O13 -9°; N10-C12-N14-N15 146°; C16-C17-N18-H42 -166°; C1 on C2 axial; C7 on C6 axial; C8 on C6 equatorial | 3.4
5: C5-C6-C8-C9 -177°; C6-C8-N10-C11 88°; C8-N10-C12-O13 -8°; N10-C12-N14-N15 146°; C16-C17-N18-H42 165°; C1 on C2 axial; C7 on C6 axial; C8 on C6 equatorial | 4.9